Calculated positions (Å), relaxed positions (Å), forces (meV/Å, ±9) and work on the way back, half of force times distance (meV), a distorted molecule. Atoms in the order of the SMILES, hydrogens last

**CO/C(CNC(C)=O)=N/CC1CC1**

atom,x (Å),y (Å),z (Å),x0 (Å),y0 (Å),z0 (Å),Fx (meV/Å),Fy (meV/Å),Fz (meV/Å),work (meV)
C1,1.158,1.611,2.783,1.217,1.574,2.813,584,101,2886,59
O2,0.103,1.891,1.947,0.146,1.883,1.924,-1712,-189,-1822,-15
C3,-0.504,0.799,1.309,-0.448,0.813,1.335,1893,1264,1254,78
C4,-1.499,1.272,0.329,-1.495,1.321,0.373,-963,1734,1532,74
N5,-0.906,2.004,-0.756,-0.895,2.014,-0.748,911,1435,-101,12
C6,-0.540,1.400,-1.889,-0.587,1.348,-1.894,-2804,-4257,656,175
C7,0.211,2.078,-2.890,0.204,2.129,-2.909,1409,3909,-530,100
O8,-0.956,0.233,-2.081,-0.933,0.194,-2.089,859,1055,-180,-10
N9,-0.133,-0.349,1.631,-0.089,-0.363,1.620,678,-74,401,13
C10,-0.683,-1.448,0.956,-0.681,-1.516,0.960,-1399,-3361,-332,112
C11,0.297,-2.544,0.553,0.398,-2.487,0.570,3272,3153,2930,280
C12,0.127,-3.477,-0.456,0.126,-3.457,-0.541,-1367,-319,-4021,168
C13,1.113,-2.388,-0.799,1.083,-2.314,-0.753,-1380,2764,442,133
H14,1.560,2.619,3.156,1.583,2.530,3.171,-741,-1550,-383,58
H15,1.961,1.083,2.298,2.001,1.030,2.290,264,-262,-374,14
H16,0.792,0.935,3.645,0.864,0.962,3.640,764,1207,-1088,47
H17,-2.107,2.026,0.958,-2.143,2.012,0.909,372,-1297,-1254,33
H18,-2.051,0.406,-0.014,-2.092,0.508,-0.024,-363,507,-349,35
H19,-0.381,2.856,-0.603,-0.451,2.896,-0.570,-492,-96,702,27
H20,0.295,3.231,-2.699,0.258,3.192,-2.681,-67,-2064,-371,38
H21,1.193,1.673,-2.972,1.213,1.721,-2.945,854,-242,270,6
H22,-0.199,1.923,-3.854,-0.249,1.988,-3.886,-739,-74,-769,28
H23,-1.168,-1.219,0.018,-1.247,-1.255,0.061,-549,331,-219,11
H24,-1.418,-2.007,1.632,-1.362,-1.992,1.669,609,1017,-696,12
H25,0.996,-2.786,1.360,1.007,-2.841,1.391,-462,-212,-36,3
H26,-0.778,-3.379,-1.064,-0.833,-3.395,-1.034,155,-463,291,4
H27,0.570,-4.421,-0.434,0.531,-4.454,-0.457,198,-1452,378,16
H28,2.180,-2.486,-0.811,2.137,-2.543,-0.812,180,-611,344,13
H29,0.805,-1.419,-1.331,0.742,-1.502,-1.381,36,-1956,440,69

Sum of the work: 1593 meV. Energy above the relaxed shape: 1589 meV